Relaxed molecules, calculated positions (Å). Atoms in no particular order

atom	x (Å)	y (Å)	z (Å)
H1	-2.239	-2.947	1.179
C2	-1.373	1.908	-0.058
H3	1.643	-0.908	0.985
H4	0.433	-3.128	-1.431
H5	-1.675	4.690	-0.117
H6	-2.315	2.125	0.430
C7	-0.500	-2.326	0.372
H8	-0.792	4.329	1.360
C9	-0.443	2.932	-0.233
C10	-1.119	0.618	-0.504
C11	2.016	-1.733	1.570
H12	0.057	5.012	-0.025
C13	0.749	2.632	-0.890
C14	1.411	-2.917	1.670
C15	0.088	0.314	-1.145
H16	1.937	1.134	-1.861
H17	-0.456	-1.390	0.930
O18	0.233	-3.314	1.123
H19	2.946	-1.598	2.100
H20	-1.867	-0.155	-0.384
C21	1.007	1.346	-1.349
C22	0.132	-2.188	-0.981
H23	0.944	-1.104	-2.555
H24	1.839	-3.723	2.251
C25	-0.726	4.319	0.272
H26	-1.946	-3.563	-0.309
H27	1.481	3.412	-1.050
C28	0.404	-1.043	-1.616
N29	-1.866	-2.732	0.263

Bonds of each atom but hydrogen, with their lengths:
C2: H6 1.083, C9 1.394, C10 1.388
C7: H17 1.091, O18 1.441, C22 1.500, N29 1.429
C9: C2 1.394, C13 1.394, C25 1.503
C10: C2 1.388, C15 1.400, H20 1.082
C11: H3 1.078, C14 1.333, H19 1.079
C13: C9 1.394, C21 1.390, H27 1.082
C14: C11 1.333, O18 1.358, H24 1.082
C15: C10 1.400, C21 1.397, C28 1.471
O18: C7 1.441, C14 1.358
C21: C13 1.390, C15 1.397, H16 1.083
C22: H4 1.085, C7 1.500, C28 1.337
C25: H5 1.091, H8 1.090, C9 1.503, H12 1.087
C28: C15 1.471, C22 1.337, H23 1.085
N29: H1 1.012, C7 1.429, H26 1.012

Double bonds: C11=C14, C22=C28
Aromatic bonds: C2:C9, C2:C10, C9:C13, C10:C15, C13:C21, C15:C21

SMILES: C=CO[C@H](N)/C=C\c1ccc(C)cc1

Atoms in the order of the SMILES: C11, C14, O18, C7, N29, C22, C28, C15, C10, C2, C9, C25, C13, C21

---

atom	x (Å)	y (Å)	z (Å)
C1	-0.348	0.051	-0.038
H2	0.768	2.116	3.564
H3	-2.414	-2.479	-1.167
C4	1.537	-0.310	-1.756
H5	-2.497	-0.970	-3.136
H6	1.529	-1.361	-1.466
H7	-1.283	-1.605	0.980
H8	-0.196	-2.081	-0.309
C9	1.099	1.328	2.892
H10	0.466	2.412	1.101
H11	-1.165	0.763	0.132
C12	0.095	0.209	2.541
C13	1.196	1.650	1.385
C14	-2.132	-1.438	-0.998
H15	-3.012	-0.957	-0.560
C16	-0.774	0.022	-2.502
H17	-0.932	0.580	2.566
C18	0.643	0.237	1.093
H19	2.166	1.909	0.971
F20	2.601	0.299	-1.097
H21	0.421	1.451	-1.483
C22	0.221	0.376	-1.427
H23	1.744	-0.241	-2.824
H24	2.035	0.914	3.265
H25	0.149	-0.725	3.096
C26	-1.821	-0.783	-2.310
C27	-0.959	-1.349	-0.029
H28	1.472	-0.468	1.001
H29	-0.608	0.450	-3.485

Bonds of each atom but hydrogen, with their lengths:
C1: H11 1.097, C18 1.515, C22 1.536, C27 1.528
C4: H6 1.090, F20 1.392, C22 1.520, H23 1.090
C9: H2 1.087, C12 1.544, C13 1.544, H24 1.089
C12: C9 1.544, H17 1.092, C18 1.548, H25 1.088
C13: C9 1.544, H10 1.093, C18 1.545, H19 1.086
C14: H3 1.092, H15 1.094, C26 1.499, C27 1.524
C16: C22 1.507, C26 1.335, H29 1.085
C18: C1 1.515, C12 1.548, C13 1.545, H28 1.092
F20: C4 1.392
C22: C1 1.536, C4 1.520, C16 1.507, H21 1.095
C26: H5 1.084, C14 1.499, C16 1.335
C27: C1 1.528, H7 1.090, H8 1.094, C14 1.524

Double bond: C16=C26

SMILES: FC[C@H]1C=CCC[C@H]1C1CCC1

Atoms in the order of the SMILES: F20, C4, C22, C16, C26, C14, C27, C1, C18, C13, C9, C12

---

atom	x (Å)	y (Å)	z (Å)
H1	-0.101	3.299	-1.370
H2	-1.177	-0.531	-1.381
N3	1.176	-1.151	0.905
C4	0.446	-0.574	0.034
C5	-0.708	3.017	-0.518
H6	-1.428	-1.624	-0.016
H7	0.872	1.017	-1.333
H8	-1.187	3.826	0.016
C9	-0.414	1.765	0.172
H10	1.569	-2.889	1.978
O11	-1.529	1.863	-0.725
H12	-0.129	-2.704	1.522
H13	1.062	-3.175	0.310
C14	0.721	0.876	-0.260
H15	-0.705	1.682	1.214
C16	0.901	-2.551	1.192
C17	-0.686	-1.232	-0.713
H18	-0.313	-2.078	-1.293
H19	1.629	1.163	0.269

Bonds of each atom but hydrogen, with their lengths:
N3: C4 1.275, C16 1.455
C4: N3 1.275, C14 1.505, C17 1.507
C5: H1 1.083, H8 1.081, C9 1.459, O11 1.431
C9: C5 1.459, O11 1.434, C14 1.505, H15 1.085
O11: C5 1.431, C9 1.434
C14: C4 1.505, H7 1.093, C9 1.505, H19 1.089
C16: N3 1.455, H10 1.085, H12 1.092, H13 1.092
C17: H2 1.086, C4 1.507, H6 1.091, H18 1.091

Double bond: N3=C4

SMILES: C/N=C(\C)C[C@H]1CO1

Atoms in the order of the SMILES: C16, N3, C4, C17, C14, C9, C5, O11

---

atom	x (Å)	y (Å)	z (Å)
C1	-2.589	0.326	-0.706
C2	-3.728	-0.491	-0.755
H3	5.478	1.274	1.144
C4	1.663	1.096	0.620
H5	4.188	2.184	0.330
H6	-0.390	1.690	0.562
C7	2.568	0.057	0.412
H8	3.986	1.674	2.024
O9	-5.955	-0.888	-1.125
N10	-3.501	-1.751	-0.433
C11	0.309	0.886	0.378
C12	-0.161	-0.342	-0.075
H13	0.432	-2.328	-0.677
N14	-2.189	-1.755	-0.175
H15	1.992	2.060	0.974
H16	-1.766	-2.606	0.151
H17	-2.518	1.368	-0.947
C18	0.762	-1.374	-0.289
O19	3.903	0.148	0.619
C20	4.404	1.399	1.056
O21	-5.181	1.125	-1.394
C22	-1.587	-0.543	-0.318
C23	2.109	-1.181	-0.045
H24	2.827	-1.971	-0.212
N25	-5.062	-0.063	-1.119

Bonds of each atom but hydrogen, with their lengths:
C1: C2 1.403, H17 1.072, C22 1.382
C2: C1 1.403, N10 1.320, N25 1.447
C4: C7 1.393, C11 1.391, H15 1.078
C7: C4 1.393, O19 1.354, C23 1.397
O9: N25 1.216
N10: C2 1.320, N14 1.337
C11: C4 1.391, H6 1.081, C12 1.391
C12: C11 1.391, C18 1.401, C22 1.460
N14: N10 1.337, H16 1.005, C22 1.361
C18: C12 1.401, H13 1.081, C23 1.382
O19: C7 1.354, C20 1.417
C20: H3 1.085, H5 1.091, H8 1.090, O19 1.417
O21: N25 1.225
C22: C1 1.382, C12 1.460, N14 1.361
C23: C7 1.397, C18 1.382, H24 1.081
N25: C2 1.447, O9 1.216, O21 1.225

Double bond: O9=N25
Aromatic bonds: C1:C2, C1:C22, C2:N10, C4:C7, C4:C11, C7:C23, N10:N14, C11:C12, C12:C18, N14:C22, C18:C23

SMILES: COc1ccc(-c2cc([N+](=O)[O-])n[nH]2)cc1

Atoms in the order of the SMILES: C20, O19, C7, C4, C11, C12, C22, C1, C2, N25, O9, O21, N10, N14, C18, C23

---

atom	x (Å)	y (Å)	z (Å)
H1	-3.001	-0.227	2.679
C2	0.219	0.500	0.157
O3	5.933	-1.940	-1.959
C4	-2.989	0.686	2.088
C5	0.201	-0.806	-0.468
H6	-4.862	0.238	1.052
C7	3.668	-1.663	-1.465
H8	-2.369	-0.340	0.278
H9	-4.925	1.836	1.815
H10	-0.694	2.112	1.106
H11	1.118	-2.435	-1.414
C12	2.633	-0.971	-0.960
C13	-4.272	1.107	1.342
H14	-0.756	-1.303	-0.545
C15	5.026	-1.099	-1.412
C16	-2.257	0.650	0.720
O17	5.334	-0.028	-0.949
H18	3.546	-2.637	-1.915
H19	2.851	-0.003	-0.528
C20	-0.855	1.131	0.668
H21	-2.605	1.503	2.699
H22	-3.089	2.627	0.306
H23	1.171	1.011	0.217
H24	-3.712	1.425	-0.841
C25	-3.375	1.582	0.181
C26	1.275	-1.460	-0.969
H27	6.787	-1.498	-1.878

Bonds of each atom but hydrogen, with their lengths:
C2: C5 1.448, C20 1.346, H23 1.082
O3: C15 1.352, H27 0.965
C4: H1 1.088, C13 1.543, C16 1.552, H21 1.090
C5: C2 1.448, H14 1.081, C26 1.354
C7: C12 1.344, C15 1.471, H18 1.080
C12: C7 1.344, H19 1.082, C26 1.443
C13: C4 1.543, H6 1.090, H9 1.087, C25 1.542
C15: O3 1.352, C7 1.471, O17 1.207
C16: C4 1.552, H8 1.090, C20 1.483, C25 1.552
O17: C15 1.207
C20: C2 1.346, H10 1.086, C16 1.483
C25: C13 1.542, C16 1.552, H22 1.091, H24 1.088
C26: C5 1.354, H11 1.083, C12 1.443

Double bonds: C2=C20, C5=C26, C7=C12, C15=O17

SMILES: O=C(O)/C=C/C=C\C=C/C1CCC1

Atoms in the order of the SMILES: O17, C15, O3, C7, C12, C26, C5, C2, C20, C16, C25, C13, C4

---

atom	x (Å)	y (Å)	z (Å)
H1	1.112	0.659	2.079
C2	-1.202	-0.625	-0.031
F3	-3.406	2.993	1.413
H4	1.246	-1.829	1.921
C5	2.507	-1.828	-2.355
H6	2.826	-0.791	-2.438
H7	1.966	-2.143	-3.240
C8	-2.582	2.872	0.361
C9	-1.699	1.667	0.485
C10	0.230	0.612	1.454
S11	3.476	-1.115	0.340
C12	0.840	-1.768	0.916
H13	0.294	-2.683	0.689
O14	1.576	-1.967	-1.278
F15	-3.350	2.825	-0.732
F16	-1.870	4.005	0.301
H17	-1.438	-1.539	-0.556
H18	3.377	-2.456	-2.181
C19	-0.577	1.730	1.306
C20	-2.016	0.492	-0.182
H21	-0.334	2.651	1.819
C22	1.986	-1.637	-0.057
C23	-0.076	-0.575	0.787
H24	-2.887	0.450	-0.820

Bonds of each atom but hydrogen, with their lengths:
C2: H17 1.080, C20 1.390, C23 1.393
F3: C8 1.342
C5: H6 1.088, H7 1.084, O14 1.430, H18 1.087
C8: F3 1.342, C9 1.499, F15 1.337, F16 1.339
C9: C8 1.499, C19 1.392, C20 1.388
C10: H1 1.082, C19 1.387, C23 1.396
S11: C22 1.628
C12: H4 1.086, H13 1.089, C22 1.509, C23 1.510
O14: C5 1.430, C22 1.330
F15: C8 1.337
F16: C8 1.339
C19: C9 1.392, C10 1.387, H21 1.082
C20: C2 1.390, C9 1.388, H24 1.080
C22: S11 1.628, C12 1.509, O14 1.330
C23: C2 1.393, C10 1.396, C12 1.510

Double bond: S11=C22
Aromatic bonds: C2:C20, C2:C23, C9:C19, C9:C20, C10:C19, C10:C23

SMILES: COC(=S)Cc1ccc(C(F)(F)F)cc1

Atoms in the order of the SMILES: C5, O14, C22, S11, C12, C23, C10, C19, C9, C8, F3, F15, F16, C20, C2